**Bond dissociation enthalpies (calculated, gas phase, 298.15 K, from a machine-learned potential, ±2 kJ/mol)**

C[Si](C)(C)c1cc(C2CCC2)[nH]n1:

bond: radicals formed, bond dissociation enthalpy (kJ/mol)
- C-H: C[Si](C)(C)c1[c]c(C2CCC2)[nH]n1 + [H], 499.1
- C-C: C[Si](C)(C)c1c[c][nH]n1 + [CH]1CCC1, 465.1
- C-Si: C[Si](C)C + [c]1cc(C2CCC2)[nH]n1, 455.5
- N-H: C[Si](C)(C)C1=N[N]C(C2CCC2)=C1 + [H], 430.6
- C-H: [CH2][Si](C)(C)c1cc(C2CCC2)[nH]n1 + [H], 424.0
- C-H: C[Si](C)(C)c1cc(C2C[CH]C2)[nH]n1 + [H], 419.8
- C-H: C[Si](C)(C)c1cc(C2[CH]CC2)[nH]n1 + [H], 418.3
- C-Si: [CH3] + C[Si](C)c1cc(C2CCC2)[nH]n1, 383.9
- C-H: C[Si](C)(C)c1cc([C]2CCC2)[nH]n1 + [H], 364.2

O=C1CC(CO)CCN1O:

- O-H: [O]CC1CCN(O)C(=O)C1 + [H], 440.3
- C-H: O=C1CC(CO)[CH]CN1O + [H], 421.1
- C-H: O=C1C[C](CO)CCN1O + [H], 412.6
- C-H: O=C1CC([CH]O)CCN1O + [H], 398.9
- C-O: [CH2]C1CCN(O)C(=O)C1 + [OH], 396.1
- C-H: O=C1[CH]C(CO)CCN1O + [H], 394.3
- C-H: O=C1CC(CO)C[CH]N1O + [H], 383.9
- C-C: O=C1C[CH]CCN1O + [CH2]O, 361.1
- O-H: [O]N1CCC(CO)CC1=O + [H], 350.2
- N-O: O=C1CC(CO)CC[N]1 + [OH], 301.1

O=C(F)CC1CC1:

- C-F: O=[C]CC1CC1 + [F], 509.4
- C-H: O=C(F)CC1[CH]C1 + [H], 456.1
- C-H: O=C(F)C[C]1CC1 + [H], 450.4
- C-C: [CH2]C(=O)F + [CH]1CC1, 397.1
- C-C: O=[C]F + [CH2]C1CC1, 392.6
- C-H: O=C(F)[CH]C1CC1 + [H], 375.6

C=CCOC(=O)NCC:

- C-H: [CH]=CCOC(=O)NCC + [H], 466.8
- C-H: C=[C]COC(=O)NCC + [H], 458.6
- N-H: C=CCOC(=O)[N]CC + [H], 449.2
- C-H: [CH2]CNC(=O)OCC=C + [H], 427.3
- C-N: C=CCO[C]=O + CC[NH], 424.4
- C-O: C=CC[O] + CCN[C]=O, 415.1
- C-C: [CH]=C + [CH2]OC(=O)NCC, 414.0
- C-N: C=CCOC([NH])=O + [CH2]C, 401.7
- C-H: C=CCOC(=O)N[CH]C + [H], 389.8
- C-C: [CH2]NC(=O)OCC=C + [CH3], 351.6
- C-H: C=C[CH]OC(=O)NCC + [H], 344.9
- C-O: [CH2]C=C + CCNC([O])=O, 307.8

CC(C)CCCCC=[N+]=[N-]:

- C-H: [CH2]C(C)CCCCC=[N+]=[N-] + [H], 425.8
- C-H: CC(C)CC[CH]CC=[N+]=[N-] + [H], 415.9
- C-H: CC(C)[CH]CCCC=[N+]=[N-] + [H], 412.5
- C-H: CC(C)C[CH]CCC=[N+]=[N-] + [H], 412.0
- C-H: C[C](C)CCCCC=[N+]=[N-] + [H], 406.5
- C-H: CC(C)CCCC[C]=[N+]=[N-] + [H], 399.5
- C-C: [CH2]CC(C)C + [CH2]CC=[N+]=[N-], 374.6
- C-C: [CH2]C(C)C + [CH2]CCC=[N+]=[N-], 371.9
- C-C: [CH3] + C[CH]CCCCC=[N+]=[N-], 369.4
- C-C: C[CH]C + [CH2]CCCC=[N+]=[N-], 364.4
- C-C: [CH2]CCCC(C)C + [CH]=[N+]=[N-], 360.5
- C-H: CC(C)CCC[CH]C=[N+]=[N-] + [H], 311.8
- C-C: [CH2]CCC(C)C + [CH2]C=[N+]=[N-], 298.1

Nc1cccc(C(F)(F)F)n1:

- C-F: Nc1cccc([C](F)F)n1 + [F], 498.5
- C-H: Nc1cc[c]c(C(F)(F)F)n1 + [H], 484.3
- C-H: Nc1[c]ccc(C(F)(F)F)n1 + [H], 474.7
- C-H: Nc1c[c]cc(C(F)(F)F)n1 + [H], 471.7
- C-N: [NH2] + FC(F)(F)c1ccc[c]n1, 446.5
- C-C: Nc1ccc[c]n1 + F[C](F)F, 440.3
- N-H: [NH]c1cccc(C(F)(F)F)n1 + [H], 406.2